Vibrations (computed, isolated molecules, harmonic)

C(=N/c1ccccc1)/[C@@H]1C[C@H]2CSCN[C@@H]2CO1, C14H18N2OS

Vibrational wavenumbers, cm⁻¹: 22, 52, 64, 76, 90, 156, 186, 250, 262, 273, 306, 311, 344, 377, 410, 411, 428, 464, 501, 512, 525, 530, 579, 626, 651, 683, 709, 736, 774, 786, 789, 800, 842, 851, 863, 878, 922, 931, 955, 970, 980, 984, 1001, 1015, 1042, 1044, 1056, 1084, 1096, 1097, 1130, 1145, 1157, 1162, 1170, 1187, 1205, 1221, 1223, 1255, 1260, 1294, 1306, 1311, 1318, 1336, 1336, 1351, 1354, 1360, 1389, 1405, 1415, 1423, 1468, 1481, 1483, 1485, 1494, 1509, 1523, 1626, 1645, 1720, 2919, 2964, 3002, 3025, 3033, 3045, 3052, 3093, 3096, 3096, 3112, 3123, 3178, 3183, 3193, 3198, 3210, 3493
Zero-point energy: 190.8 kcal/mol
Entropy at 298.15 K (vibrations below 60 cm^-1 counted as 60): 516.7 J/(mol K)
Rotational constants (GHz): 0.585, 0.300, 0.223

C(=N\c1ccccc1)/[C@@H]1C[C@@H]2NCC[C@@H]2O1, C13H16N2O

Vibrational wavenumbers, cm⁻¹: 27, 42, 52, 100, 108, 129, 215, 246, 280, 307, 384, 416, 430, 459, 516, 550, 563, 587, 618, 626, 669, 708, 777, 781, 830, 835, 840, 850, 863, 916, 923, 925, 939, 967, 984, 990, 1001, 1017, 1018, 1043, 1046, 1077, 1097, 1106, 1115, 1139, 1171, 1180, 1188, 1193, 1217, 1237, 1240, 1266, 1291, 1311, 1316, 1321, 1331, 1348, 1350, 1357, 1367, 1393, 1410, 1465, 1480, 1485, 1491, 1510, 1526, 1628, 1646, 1716, 3024, 3037, 3038, 3052, 3056, 3061, 3093, 3118, 3125, 3132, 3180, 3186, 3195, 3203, 3210, 3521
Zero-point energy: 171.2 kcal/mol
Entropy at 298.15 K (vibrations below 60 cm^-1 counted as 60): 482.7 J/(mol K)
Rotational constants (GHz): 1.669, 0.203, 0.196

C(=N/c1ccccc1)/[C@@H]1CC[C@H]2CNCC[C@@H]2CSC1, C17H24N2S

Vibrational wavenumbers, cm⁻¹: 13, 18, 29, 59, 61, 104, 127, 155, 188, 198, 239, 255, 264, 284, 341, 358, 371, 376, 393, 411, 441, 476, 496, 503, 506, 559, 596, 603, 630, 645, 709, 729, 730, 765, 773, 783, 797, 826, 843, 848, 870, 893, 904, 919, 938, 960, 968, 981, 991, 999, 1006, 1013, 1016, 1046, 1060, 1068, 1096, 1107, 1128, 1135, 1148, 1158, 1170, 1171, 1175, 1187, 1212, 1219, 1220, 1241, 1245, 1262, 1272, 1284, 1290, 1310, 1319, 1329, 1341, 1350, 1351, 1368, 1370, 1391, 1396, 1402, 1409, 1425, 1428, 1462, 1476, 1480, 1483, 1490, 1495, 1498, 1523, 1523, 1535, 1628, 1646, 1706, 2946, 3005, 3010, 3029, 3034, 3037, 3039, 3046, 3049, 3051, 3062, 3067, 3078, 3081, 3084, 3086, 3088, 3104, 3179, 3183, 3193, 3198, 3210, 3565
Zero-point energy: 242.2 kcal/mol
Entropy at 298.15 K (vibrations below 60 cm^-1 counted as 60): 572.5 J/(mol K)
Rotational constants (GHz): 0.744, 0.147, 0.137

C(=N/c1ccccc1)/C1CCCC1, C12H15N

Vibrational wavenumbers, cm⁻¹: 18, 22, 42, 69, 135, 178, 235, 343, 359, 412, 439, 507, 549, 584, 600, 629, 679, 709, 778, 782, 806, 848, 859, 892, 913, 918, 930, 965, 981, 984, 999, 1013, 1016, 1045, 1047, 1095, 1101, 1108, 1170, 1187, 1206, 1213, 1220, 1233, 1284, 1296, 1311, 1313, 1329, 1342, 1350, 1351, 1370, 1424, 1483, 1493, 1495, 1501, 1522, 1524, 1627, 1646, 1710, 3023, 3045, 3046, 3062, 3068, 3079, 3094, 3103, 3106, 3119, 3178, 3183, 3193, 3199, 3209
Zero-point energy: 152.8 kcal/mol
Entropy at 298.15 K (vibrations below 60 cm^-1 counted as 60): 450.2 J/(mol K)
Rotational constants (GHz): 1.626, 0.432, 0.416

C(=N\c1ccccc1)/C1CCCCC1, C13H17N

Vibrational wavenumbers, cm⁻¹: 30, 53, 76, 117, 165, 192, 244, 296, 320, 365, 412, 418, 430, 479, 508, 540, 600, 626, 699, 708, 763, 796, 804, 842, 848, 862, 869, 896, 920, 945, 966, 983, 1000, 1003, 1017, 1045, 1046, 1058, 1069, 1098, 1110, 1132, 1146, 1171, 1185, 1188, 1244, 1256, 1294, 1304, 1314, 1323, 1349, 1358, 1370, 1382, 1386, 1390, 1402, 1406, 1480, 1484, 1490, 1493, 1499, 1510, 1526, 1628, 1646, 1705, 2994, 3002, 3011, 3018, 3025, 3031, 3044, 3068, 3074, 3077, 3090, 3099, 3178, 3185, 3193, 3201, 3210
Zero-point energy: 171.2 kcal/mol
Entropy at 298.15 K (vibrations below 60 cm^-1 counted as 60): 456.9 J/(mol K)
Rotational constants (GHz): 1.677, 0.334, 0.316

C(=N\c1ccccc1)/[C@@H]1CCCCN1, C12H16N2

Vibrational wavenumbers, cm⁻¹: 25, 52, 60, 109, 141, 237, 243, 258, 320, 372, 415, 435, 450, 465, 516, 541, 567, 626, 632, 707, 777, 799, 822, 841, 849, 866, 896, 920, 931, 955, 983, 992, 1002, 1016, 1022, 1046, 1076, 1087, 1098, 1132, 1160, 1171, 1175, 1188, 1192, 1233, 1238, 1278, 1300, 1315, 1324, 1345, 1350, 1369, 1377, 1389, 1395, 1415, 1479, 1485, 1489, 1496, 1498, 1513, 1526, 1629, 1647, 1708, 2943, 2974, 3025, 3030, 3034, 3041, 3082, 3086, 3088, 3094, 3180, 3186, 3195, 3203, 3210, 3517
Zero-point energy: 164.2 kcal/mol
Entropy at 298.15 K (vibrations below 60 cm^-1 counted as 60): 459.9 J/(mol K)
Rotational constants (GHz): 2.348, 0.263, 0.249